## Bond strengths of C1CNC2OCSC2C1, computed (isolated molecules, 298.15 K, ±0.5 kcal/mol)

bond: radicals formed; bond dissociation enthalpy (kcal/mol)
C-H: [CH]1OC2NCCCC2S1 + [H]; 90.6
C-H: [CH]1CCC2SCOC2N1 + [H]; 93.5
C-H: C1CNC2OCS[C]2C1 + [H]; 93.5
C-H: C1CN[C]2OCSC2C1 + [H]; 94.6
N-H: C1C[N]C2OCSC2C1 + [H]; 97.5
C-H: [CH]1CCNC2OCSC12 + [H]; 99.0
C-H: [CH]1CNC2OCSC2C1 + [H]; 100.8